**Conformers (calculated, isolated molecules, atoms numbered as in the SMILES, hydrogens last, ±0.1 kcal/mol)**

C[Si](C)(C)c1nc(SCC=O)nnc1Br

conformer: shape | relative energy (kcal/mol)
1: C1-Si2-C5-N6 -119°; N6-C7-S8-C9 -178°; C7-S8-C9-C10 -81°; S8-C9-C10-O11 -127° | 0.00
2: C1-Si2-C5-N6 -117°; N6-C7-S8-C9 3°; C7-S8-C9-C10 68°; S8-C9-C10-O11 2° | 0.67
3: C1-Si2-C5-N6 0°; N6-C7-S8-C9 2°; C7-S8-C9-C10 -79°; S8-C9-C10-O11 -138° | 0.72
4: C1-Si2-C5-N6 0°; N6-C7-S8-C9 -180°; C7-S8-C9-C10 -180°; S8-C9-C10-O11 0° | 0.99

O=C(Br)CC(=O)OC(F)(F)F

1: O1-C2-C4-C5 1°; C2-C4-C5-O6 -103°; C4-C5-O7-C8 -176°; C5-O7-C8-F9 178° | 0.00
2: O1-C2-C4-C5 124°; C2-C4-C5-O6 135°; C4-C5-O7-C8 179°; C5-O7-C8-F9 63° | 0.23
3: O1-C2-C4-C5 -106°; C2-C4-C5-O6 16°; C4-C5-O7-C8 -177°; C5-O7-C8-F9 -62° | 0.49
4: O1-C2-C4-C5 -108°; C2-C4-C5-O6 17°; C4-C5-O7-C8 8°; C5-O7-C8-F9 -179° | 4.86
5: O1-C2-C4-C5 -155°; C2-C4-C5-O6 -106°; C4-C5-O7-C8 17°; C5-O7-C8-F9 -63° | 5.78

COCNS(=O)(=O)c1cccc(Br)c1

1: C1-O2-C3-N4 -65°; O2-C3-N4-S5 -69°; C3-N4-S5-O6 -39°; N4-S5-C8-C9 -90° | 0.00
2: C1-O2-C3-N4 -176°; O2-C3-N4-S5 79°; C3-N4-S5-O6 43°; N4-S5-C8-C9 -88° | 0.59
3: C1-O2-C3-N4 -70°; O2-C3-N4-S5 123°; C3-N4-S5-O6 -171°; N4-S5-C8-C9 -91° | 0.88

N[C@H]1CCNCN[C@H](S(=O)(=O)N[C@]23CC[C@@H]2COCOC3)C1

1: H23-N1-C2-C3 178°; N7-C8-S9-O10 -49°; C8-S9-N12-C13 -64°; S9-N12-C13-C14 -46°; hydrogen bond N12-H···O18 2.22 Å | 0.00
2: H23-N1-C2-C3 -53°; N7-C8-S9-O10 174°; C8-S9-N12-C13 -89°; S9-N12-C13-C14 -51°; hydrogen bond N1-H···N5 2.29 Å; hydrogen bond N12-H···O18 2.16 Å | 1.03
3: H23-N1-C2-C3 169°; N7-C8-S9-O10 173°; C8-S9-N12-C13 136°; S9-N12-C13-C14 -83°; hydrogen bond N12-H···O18 2.02 Å | 2.53
4: H23-N1-C2-C3 174°; N7-C8-S9-O10 -54°; C8-S9-N12-C13 -132°; S9-N12-C13-C14 -65° | 2.78
5: H23-N1-C2-C3 53°; N7-C8-S9-O10 36°; C8-S9-N12-C13 120°; S9-N12-C13-C14 -73°; hydrogen bond N7-H···O10 2.22 Å; hydrogen bond N12-H···O18 2.19 Å | 4.42

N[C@H]1CCNCN[C@@H](S(=O)(=O)N[C@]23CC[C@H]2COCOC3)C1

1: H23-N1-C2-C3 -63°; N7-C8-S9-O10 -175°; C8-S9-N12-C13 -109°; S9-N12-C13-C14 50° | 0.00
2: H23-N1-C2-C3 -179°; N7-C8-S9-O10 61°; C8-S9-N12-C13 -156°; S9-N12-C13-C14 174° | 0.13
3: H23-N1-C2-C3 52°; N7-C8-S9-O10 -42°; C8-S9-N12-C13 -76°; S9-N12-C13-C14 -42°; hydrogen bond N7-H···O10 2.24 Å | 1.05
4: H23-N1-C2-C3 -177°; N7-C8-S9-O10 79°; C8-S9-N12-C13 96°; S9-N12-C13-C14 151° | 1.44
5: H23-N1-C2-C3 -67°; N7-C8-S9-O10 -53°; C8-S9-N12-C13 105°; S9-N12-C13-C14 -51° | 1.74

CS[C@H]1C[C@H]2OCC[C@@H](/C=N/O)C[C@@]2(O)CN1

1: C1-S2-C3-C4 173°; C8-C9-C10-N11 -117°; C10-N11-O12-H31 -180°; C13-C14-O15-H34 169°; S2 on C3 equatorial; O6 on C5 equatorial; C13 on C14 axial; O15 on C14 equatorial | 0.00
2: C1-S2-C3-C4 172°; C8-C9-C10-N11 3°; C10-N11-O12-H31 -180°; C13-C14-O15-H34 72°; S2 on C3 equatorial; O6 on C5 equatorial; C13 on C14 axial; O15 on C14 equatorial | 0.68
3: C1-S2-C3-C4 168°; C8-C9-C10-N11 -116°; C10-N11-O12-H31 180°; C13-C14-O15-H34 162°; hydrogen bond O15-H···N17 2.22 Å | 0.69
4: C1-S2-C3-C4 -65°; C8-C9-C10-N11 -118°; C10-N11-O12-H31 179°; C13-C14-O15-H34 158°; hydrogen bond O15-H···N17 2.20 Å | 1.21
5: C1-S2-C3-C4 77°; C8-C9-C10-N11 -118°; C10-N11-O12-H31 -180°; C13-C14-O15-H34 58° | 2.50